Conformers, computed (gas phase, atoms numbered as in the SMILES, hydrogens last, ±0.004 eV)

C#CCN(CC)[C@@H]1[C@@](F)(CC)C[C@H](S)N[C@]1(NC)P(C)C:

conformer,shape,ΔE (eV)
1,C2-C3-N4-C5 -175°; C3-N4-C5-C6 -56°; C3-N4-C7-C8 -77°; C7-C8-C10-C11 -156°; C12-C13-S14-H39 -63°; N4 on C7 axial; F9 on C8 equatorial; C10 on C8 axial; S14 on C13 equatorial; N17 on C16 axial; P19 on C16 equatorial,0.000
2,C2-C3-N4-C5 103°; C3-N4-C5-C6 -64°; C3-N4-C7-C8 -98°; C7-C8-C10-C11 70°; C12-C13-S14-H39 -62°,0.028
3,C2-C3-N4-C5 57°; C3-N4-C5-C6 47°; C3-N4-C7-C8 -87°; C7-C8-C10-C11 -171°; C12-C13-S14-H39 -42°; N4 on C7 axial; F9 on C8 equatorial; C10 on C8 axial; S14 on C13 equatorial; N17 on C16 axial; P19 on C16 equatorial,0.154
4,C2-C3-N4-C5 -62°; C3-N4-C5-C6 104°; C3-N4-C7-C8 58°; C7-C8-C10-C11 96°; C12-C13-S14-H39 -45°; N4 on C7 axial; F9 on C8 equatorial; C10 on C8 axial; S14 on C13 equatorial; N17 on C16 axial; P19 on C16 equatorial,0.201
5,C2-C3-N4-C5 -90°; C3-N4-C5-C6 69°; C3-N4-C7-C8 -147°; C7-C8-C10-C11 55°; C12-C13-S14-H39 90°,0.206

C#CCN(CC)[C@@H]1[C@](F)(CC)C[C@@H](S)N[C@@]1(NC)P(C)C:

conformer,shape,ΔE (eV)
1,C2-C3-N4-C5 -65°; C3-N4-C5-C6 170°; C3-N4-C7-C8 53°; C7-C8-C10-C11 172°; C12-C13-S14-H39 54°,0.000
2,C2-C3-N4-C5 79°; C3-N4-C5-C6 -94°; C3-N4-C7-C8 65°; C7-C8-C10-C11 176°; C12-C13-S14-H39 53°,0.022
3,C2-C3-N4-C5 48°; C3-N4-C5-C6 56°; C3-N4-C7-C8 -146°; C7-C8-C10-C11 53°; C12-C13-S14-H39 -180°; hydrogen bond N17-H···N4 2.25 Å,0.029
4,C2-C3-N4-C5 -73°; C3-N4-C5-C6 163°; C3-N4-C7-C8 79°; C7-C8-C10-C11 172°; C12-C13-S14-H39 -35°; N4 on C7 equatorial; F9 on C8 equatorial; C10 on C8 axial; S14 on C13 equatorial; N17 on C16 axial; P19 on C16 equatorial,0.055
5,C2-C3-N4-C5 -53°; C3-N4-C5-C6 -54°; C3-N4-C7-C8 54°; C7-C8-C10-C11 170°; C12-C13-S14-H39 56°,0.078

C#CCc1cccnc1CC=C:

conformer,shape,ΔE (eV)
1,C2-C3-C4-C5 105°; N8-C9-C10-C11 97°; C9-C10-C11-C12 125°,0.000
2,C2-C3-C4-C5 102°; N8-C9-C10-C11 98°; C9-C10-C11-C12 -3°,0.013
3,C2-C3-C4-C5 103°; N8-C9-C10-C11 92°; C9-C10-C11-C12 -116°,0.062

CC(C)c1c[nH]c2cc(N(C)C)ccc12:

conformer,shape,ΔE (eV)
1,C1-C2-C4-C5 118°; C8-C9-N10-C11 4°,0.000
2,C1-C2-C4-C5 111°; C8-C9-N10-C11 173°,0.018
3,C1-C2-C4-C5 118°; C8-C9-N10-C11 175°,0.039

c1ccc2cc(S[C@@H]3[C@@H]4CCCC[C@@H]4[C@H]4CCC[C@@H]43)ccc2c1:

conformer,shape,ΔE (eV)
1,C5-C6-S7-C8 -1°; C6-S7-C8-C9 -165°; C8 on C9 equatorial; C15 on C14 axial,0.000
2,C5-C6-S7-C8 2°; C6-S7-C8-C9 -73°; C8 on C9 equatorial; C15 on C14 axial,0.011
3,C5-C6-S7-C8 -2°; C6-S7-C8-C9 -163°,0.030
4,C5-C6-S7-C8 -141°; C6-S7-C8-C9 -175°; C8 on C9 equatorial; C15 on C14 axial,0.045
5,C5-C6-S7-C8 167°; C6-S7-C8-C9 -67°; C8 on C9 equatorial; C15 on C14 axial,0.060

c1ccc2cc(S[C@@H]3[C@H]4CCCC[C@@H]4[C@H]4CCC[C@@H]43)ccc2c1:

conformer,shape,ΔE (eV)
1,C5-C6-S7-C8 -3°; C6-S7-C8-C9 -167°; C8 on C9 equatorial; C15 on C14 equatorial,0.000
2,C5-C6-S7-C8 -139°; C6-S7-C8-C9 -177°; C8 on C9 equatorial; C15 on C14 equatorial,0.044
3,C5-C6-S7-C8 108°; C6-S7-C8-C9 -58°; C8 on C9 equatorial; C15 on C14 equatorial,0.044
4,C5-C6-S7-C8 -173°; C6-S7-C8-C9 -172°; C8 on C9 equatorial; C15 on C14 equatorial,0.048
5,C5-C6-S7-C8 57°; C6-S7-C8-C9 -171°; C8 on C9 equatorial; C15 on C14 equatorial,0.061